Calculated torsional energies (isolated molecules, the rest relaxed at each angle, atoms numbered as in the SMILES, hydrogens last, ±0.1 kcal/mol)

**FC/C=C/Br**

F1-C2-C3-C4 angle (degrees): energy (kcal/mol)
-120: 0.1
-60: 2.4
0: 0.0
60: 2.4
120: 0.1
180: 2.5

**Sc1ccncn1**

H8-S1-C2-C3 angle (degrees): energy (kcal/mol)
-120: 4.1
-60: 4.6
0: 1.0
60: 4.6
120: 4.1
180: 0.0

**COC(=O)C=C=CC#N**

O2-C3-C5-C6 angle (degrees): energy (kcal/mol)
-120: 3.4
-60: 3.1
0: 0.0
60: 3.1
120: 3.4
180: 0.4

**Cc1ccc([C@@H]2CN2)cc1**

C4-C5-C6-C7 angle (degrees): energy (kcal/mol)
-120: 0.0
-60: 1.7
0: 2.1
60: 0.0
120: 1.7
180: 2.1